# Computed reaction thermochemistry (isolated molecules, 298.15 K, machine-learned potential, ±0.6 kcal/mol)

reaction                                                       type                                                reaction enthalpy (kcal/mol)  Gibbs energy of reaction (kcal/mol)
C#CCCOC=CCl + ClCl ⇌ C#CC(Cl)COC=CCl + Cl                      chlorination of a saturated carbon                  -24.8                         -24.1
C#CCCS + [H][H] ⇌ C=CCCS                                       hydrogenation of the C#C bond to C=C                -40.2                         -31.5
NNc1cc[nH]c1 + O[N+](=O)[O-] ⇌ NNc1c[nH]c([N+](=O)[O-])c1 + O  nitration of the aromatic ring with nitric acid     -31.2                         -29.8
C=NOC(=O)CC=O + C#N ⇌ C=NOC(=O)CC(O)C#N                        addition of hydrogen cyanide to the carbonyl group  -16.0                         -4.3